**Geometry (calculated, gas phase, Å, at the energy minimum)**

23
C7H8BrN3O2S2
S -2.740 -1.324 -2.703
C 0.593 -0.531 -1.025
N 0.037 0.706 -0.897
H -2.072 -3.259 -1.484
S 2.204 -0.952 -0.497
C 1.134 3.397 1.617
C -3.005 -2.733 -1.646
Br -3.688 -2.295 0.133
N 1.108 1.148 2.109
H -1.902 1.467 -1.407
O 1.515 2.477 2.509
C 2.139 0.471 1.796
C -1.353 -0.647 -1.887
H 1.326 4.389 2.032
H 3.134 0.909 1.809
C 1.959 -0.923 1.313
H 2.721 -1.578 1.731
H -3.746 -3.371 -2.115
O 0.676 3.184 0.527
H 0.426 1.508 -0.412
N -0.218 -1.373 -1.633
H 0.971 -1.307 1.551
C -1.220 0.636 -1.419
SMILES: O=CO/N=C/CSc1nc(SCBr)c[nH]1